Conformers (calculated, isolated molecules, atoms numbered as in the SMILES, hydrogens last, ±0.1 kcal/mol)

CC(C)[C@H]1N[C@H](SCc2cnon2)N[C@H]1OCP(C)C

| conformer | shape | relative energy (kcal/mol) |
| --- | --- | --- |
| 1 | C1-C2-C4-N5 -48°; N5-C6-S7-C8 -42°; C6-S7-C8-C9 -83°; S7-C8-C9-C10 -55°; N14-C15-O16-C17 -67° | 0.00 |
| 2 | C1-C2-C4-N5 -177°; N5-C6-S7-C8 66°; C6-S7-C8-C9 169°; S7-C8-C9-C10 -59°; N14-C15-O16-C17 -66° | 0.05 |
| 3 | C1-C2-C4-N5 -40°; N5-C6-S7-C8 -47°; C6-S7-C8-C9 -73°; S7-C8-C9-C10 -49°; N14-C15-O16-C17 -74° | 0.14 |
| 4 | C1-C2-C4-N5 -180°; N5-C6-S7-C8 -44°; C6-S7-C8-C9 -81°; S7-C8-C9-C10 -54°; N14-C15-O16-C17 -49° | 0.79 |
| 5 | C1-C2-C4-N5 -41°; N5-C6-S7-C8 -48°; C6-S7-C8-C9 -74°; S7-C8-C9-C10 -49°; N14-C15-O16-C17 -88° | 1.61 |

CC(C)[C@H]1N[C@H](SCc2cnon2)N[C@@H]1OCP(C)C

| conformer | shape | relative energy (kcal/mol) |
| --- | --- | --- |
| 1 | C1-C2-C4-N5 55°; N5-C6-S7-C8 -48°; C6-S7-C8-C9 79°; S7-C8-C9-C10 44°; N14-C15-O16-C17 72° | 0.00 |
| 2 | C1-C2-C4-N5 171°; N5-C6-S7-C8 -51°; C6-S7-C8-C9 70°; S7-C8-C9-C10 45°; N14-C15-O16-C17 173° | 0.11 |
| 3 | C1-C2-C4-N5 53°; N5-C6-S7-C8 -65°; C6-S7-C8-C9 95°; S7-C8-C9-C10 118°; N14-C15-O16-C17 167°; hydrogen bond N5-H···N13 2.12 Å | 0.84 |
| 4 | C1-C2-C4-N5 177°; N5-C6-S7-C8 79°; C6-S7-C8-C9 -63°; S7-C8-C9-C10 -55°; N14-C15-O16-C17 170° | 2.22 |
| 5 | C1-C2-C4-N5 59°; N5-C6-S7-C8 -63°; C6-S7-C8-C9 69°; S7-C8-C9-C10 47°; N14-C15-O16-C17 -61° | 2.79 |

CC(C)[C@H]1N[C@@H](SCc2cnon2)N[C@H]1OCP(C)C

| conformer | shape | relative energy (kcal/mol) |
| --- | --- | --- |
| 1 | C1-C2-C4-N5 59°; N5-C6-S7-C8 87°; C6-S7-C8-C9 94°; S7-C8-C9-C10 155°; N14-C15-O16-C17 -69° | 0.00 |
| 2 | C1-C2-C4-N5 58°; N5-C6-S7-C8 -79°; C6-S7-C8-C9 89°; S7-C8-C9-C10 -72°; N14-C15-O16-C17 -83° | 0.04 |
| 3 | C1-C2-C4-N5 171°; N5-C6-S7-C8 55°; C6-S7-C8-C9 -93°; S7-C8-C9-C10 -67°; N14-C15-O16-C17 -145° | 0.41 |
| 4 | C1-C2-C4-N5 -171°; N5-C6-S7-C8 -58°; C6-S7-C8-C9 -54°; S7-C8-C9-C10 85°; N14-C15-O16-C17 -63° | 0.59 |
| 5 | C1-C2-C4-N5 -45°; N5-C6-S7-C8 -79°; C6-S7-C8-C9 -70°; S7-C8-C9-C10 -57°; N14-C15-O16-C17 -80° | 2.72 |

CC(C)[C@H]1N[C@H]1OC(=O)c1nc(CO)c2cncc(C(F)F)c2n1

| conformer | shape | relative energy (kcal/mol) |
| --- | --- | --- |
| 1 | C1-C2-C4-N5 82°; N5-C6-O7-C8 -100°; C6-O7-C8-O9 -1°; O7-C8-C10-N11 -178°; N11-C12-C13-O14 -1°; hydrogen bond O14-H···N11 2.00 Å | 0.00 |
| 2 | C1-C2-C4-N5 75°; N5-C6-O7-C8 168°; C6-O7-C8-O9 -1°; O7-C8-C10-N11 167°; N11-C12-C13-O14 0°; hydrogen bond O14-H···N11 2.00 Å | 0.06 |
| 3 | C1-C2-C4-N5 -161°; N5-C6-O7-C8 165°; C6-O7-C8-O9 4°; O7-C8-C10-N11 33°; N11-C12-C13-O14 126° | 1.85 |
| 4 | C1-C2-C4-N5 -164°; N5-C6-O7-C8 167°; C6-O7-C8-O9 1°; O7-C8-C10-N11 25°; N11-C12-C13-O14 -121° | 2.63 |
| 5 | C1-C2-C4-N5 83°; N5-C6-O7-C8 -101°; C6-O7-C8-O9 1°; O7-C8-C10-N11 172°; N11-C12-C13-O14 -121° | 2.65 |